Conformers, computed (gas phase, atoms numbered as in the SMILES, hydrogens last, ±0.1 kcal/mol)

**CN[C@](OC)(c1ccccn1)[C@H]1C[C@H]([Si](C)(C)CNN)CN1C=O**

| conformer | shape | ΔE (kcal/mol) |
| --- | --- | --- |
| 1 | C1-N2-C3-O4 75°; N2-C3-O4-C5 37°; N2-C3-C6-C7 120°; N2-C3-C12-C13 -169°; C13-C14-Si15-C16 -61°; hydrogen bond N2-H···O24 2.11 Å | 0.00 |
| 2 | C1-N2-C3-O4 53°; N2-C3-O4-C5 -91°; N2-C3-C6-C7 -20°; N2-C3-C12-C13 54°; C13-C14-Si15-C16 -50° | 4.54 |
| 3 | C1-N2-C3-O4 166°; N2-C3-O4-C5 -34°; N2-C3-C6-C7 108°; N2-C3-C12-C13 -176°; C13-C14-Si15-C16 60° | 5.43 |
| 4 | C1-N2-C3-O4 99°; N2-C3-O4-C5 -47°; N2-C3-C6-C7 -56°; N2-C3-C12-C13 -173°; C13-C14-Si15-C16 -178°; hydrogen bond N2-H···O24 2.03 Å | 5.73 |
| 5 | C1-N2-C3-O4 171°; N2-C3-O4-C5 36°; N2-C3-C6-C7 93°; N2-C3-C12-C13 180°; C13-C14-Si15-C16 -58° | 6.34 |

**CN[C@](OC)(c1ccccn1)[C@@H]1C[C@H]([Si](C)(C)CNN)CN1C=O**

| conformer | shape | ΔE (kcal/mol) |
| --- | --- | --- |
| 1 | C1-N2-C3-O4 -48°; N2-C3-O4-C5 -64°; N2-C3-C6-C7 -3°; N2-C3-C12-C13 -152°; C13-C14-Si15-C16 -174°; hydrogen bond N2-H···O24 2.00 Å | 0.00 |
| 2 | C1-N2-C3-O4 57°; N2-C3-O4-C5 54°; N2-C3-C6-C7 139°; N2-C3-C12-C13 -168°; C13-C14-Si15-C16 55° | 1.77 |
| 3 | C1-N2-C3-O4 -44°; N2-C3-O4-C5 -62°; N2-C3-C6-C7 -15°; N2-C3-C12-C13 61°; C13-C14-Si15-C16 174° | 1.92 |
| 4 | C1-N2-C3-O4 -42°; N2-C3-O4-C5 -63°; N2-C3-C6-C7 -16°; N2-C3-C12-C13 62°; C13-C14-Si15-C16 -169° | 2.98 |
| 5 | C1-N2-C3-O4 -51°; N2-C3-O4-C5 -61°; N2-C3-C6-C7 14°; N2-C3-C12-C13 65°; C13-C14-Si15-C16 62° | 3.62 |

**CN[C@](OC)(c1ccccn1)[C@@H]1C[C@@H]([Si](C)(C)CNN)CN1C=O**

| conformer | shape | ΔE (kcal/mol) |
| --- | --- | --- |
| 1 | C1-N2-C3-O4 -46°; N2-C3-O4-C5 -60°; N2-C3-C6-C7 -32°; N2-C3-C12-C13 -173°; C13-C14-Si15-C16 174° | 0.00 |
| 2 | C1-N2-C3-O4 48°; N2-C3-O4-C5 -96°; N2-C3-C6-C7 -6°; N2-C3-C12-C13 62°; C13-C14-Si15-C16 177° | 0.29 |
| 3 | C1-N2-C3-O4 -38°; N2-C3-O4-C5 -62°; N2-C3-C6-C7 176°; N2-C3-C12-C13 56°; C13-C14-Si15-C16 -55° | 1.91 |
| 4 | C1-N2-C3-O4 44°; N2-C3-O4-C5 -172°; N2-C3-C6-C7 -1°; N2-C3-C12-C13 67°; C13-C14-Si15-C16 49° | 2.66 |
| 5 | C1-N2-C3-O4 177°; N2-C3-O4-C5 -172°; N2-C3-C6-C7 79°; N2-C3-C12-C13 -52°; C13-C14-Si15-C16 170° | 3.86 |

**CN[C@H](OC)n1ccc(S(=O)(=O)Nc2nc(O)nc(F)n2)c1**

| conformer | shape | ΔE (kcal/mol) |
| --- | --- | --- |
| 1 | C1-N2-C3-O4 -178°; N2-C3-O4-C5 68°; N2-C3-N6-C7 -127°; C8-C9-S10-O11 -177°; C9-S10-N13-C14 -51°; hydrogen bond O17-H···O4 1.93 Å | 0.00 |
| 2 | C1-N2-C3-O4 -61°; N2-C3-O4-C5 167°; N2-C3-N6-C7 -86°; C8-C9-S10-O11 29°; C9-S10-N13-C14 -67° | 0.19 |
| 3 | C1-N2-C3-O4 -62°; N2-C3-O4-C5 -61°; N2-C3-N6-C7 -158°; C8-C9-S10-O11 -165°; C9-S10-N13-C14 62° | 1.19 |
| 4 | C1-N2-C3-O4 -168°; N2-C3-O4-C5 176°; N2-C3-N6-C7 -132°; C8-C9-S10-O11 27°; C9-S10-N13-C14 66° | 1.44 |
| 5 | C1-N2-C3-O4 -162°; N2-C3-O4-C5 -69°; N2-C3-N6-C7 -160°; C8-C9-S10-O11 -163°; C9-S10-N13-C14 -67° | 1.83 |

**CN[C@H](OCP(C)C)[P@](C)c1nnc2n[nH]cc2n1**

| conformer | shape | ΔE (kcal/mol) |
| --- | --- | --- |
| 1 | C1-N2-C3-O4 -163°; N2-C3-O4-C5 66°; C3-O4-C5-P6 -169°; O4-C5-P6-C7 53°; N2-C3-P9-C10 -179°; hydrogen bond N2-H···N19 2.29 Å | 0.00 |
| 2 | C1-N2-C3-O4 -168°; N2-C3-O4-C5 62°; C3-O4-C5-P6 63°; O4-C5-P6-C7 156°; N2-C3-P9-C10 -178°; hydrogen bond N2-H···N12 2.28 Å | 2.08 |
| 3 | C1-N2-C3-O4 48°; N2-C3-O4-C5 87°; C3-O4-C5-P6 90°; O4-C5-P6-C7 78°; N2-C3-P9-C10 -64° | 2.92 |
| 4 | C1-N2-C3-O4 -166°; N2-C3-O4-C5 109°; C3-O4-C5-P6 -87°; O4-C5-P6-C7 -36°; N2-C3-P9-C10 -180°; hydrogen bond N2-H···N12 2.24 Å | 3.49 |
| 5 | C1-N2-C3-O4 -70°; N2-C3-O4-C5 153°; C3-O4-C5-P6 177°; O4-C5-P6-C7 -52°; N2-C3-P9-C10 46° | 3.71 |